Computed positions (Å) and forces (eV/Å, ±0.009), distorted molecules. Atoms in the order of the SMILES, hydrogens last

C#CC[C@H]1CCC=C[C@H]1N:

Energy above the relaxed shape: 2.626 eV

atom x y z Fx Fy Fz
C1 -1.855 3.251 0.145 0.009 -0.007 0.010
C2 -1.224 2.377 0.685 -0.008 0.004 -0.020
C3 -0.460 1.292 1.299 0.013 -0.015 0.009
C4 0.314 0.448 0.284 0.001 0.031 -0.021
C5 1.025 -0.706 0.979 0.369 0.481 1.501
C6 1.966 -1.410 0.011 0.553 1.809 3.686
C7 1.150 -1.469 -1.101 9.422 -9.572 -5.093
C8 0.156 -1.095 -1.681 -7.680 4.518 -1.699
C9 -0.579 -0.072 -0.860 -1.196 0.716 -0.311
N10 -1.869 -0.640 -0.473 -0.002 0.070 0.017
H11 -2.408 4.029 -0.321 -0.001 0.001 0.003
H12 -1.143 0.651 1.861 -0.002 -0.004 0.003
H13 0.240 1.712 2.023 -0.001 -0.008 -0.006
H14 1.074 1.088 -0.177 0.004 0.006 0.001
H15 1.574 -0.345 1.851 -0.142 0.091 0.148
H16 0.279 -1.418 1.347 0.035 -0.021 -0.018
H17 2.328 -2.344 0.440 -0.279 -0.132 -0.444
H18 2.852 -0.790 -0.159 -0.070 -0.021 -0.118
H19 1.760 -2.402 -1.963 -1.348 2.216 2.112
H20 -0.305 -1.362 -2.624 0.450 -0.253 0.131
H21 -0.811 0.778 -1.504 -0.062 0.115 0.063
H22 -1.750 -1.413 0.168 -0.011 -0.019 0.012
H23 -2.455 0.056 -0.032 -0.053 -0.007 0.036

Bond to hydrogen, length, relaxed length, force on H away from its neighbour:
C1–H11 1.062 1.062 0.000
C3–H12 1.092 1.092 0.005
C3–H13 1.091 1.091 -0.008
C4–H14 1.095 1.095 0.006
C5–H15 1.092 1.092 0.077
C5–H16 1.095 1.095 -0.016
C6–H17 1.090 1.090 -0.154
C6–H18 1.095 1.095 -0.050
C7–H19 1.409 1.084 -3.343
C8–H20 1.083 1.083 -0.243
C9–H21 1.091 1.091 0.066
N10–H22 1.011 1.011 0.021
N10–H23 1.011 1.011 0.042

C=CC/C=C\[C@H]1C[C@H]1CCl:

Energy above the relaxed shape: 0.271 eV

atom x y z Fx Fy Fz
C1 2.265 1.358 0.714 -0.998 2.020 -0.293
C2 1.252 2.289 0.685 -0.148 -6.433 1.550
C3 -0.185 1.856 1.051 0.497 0.868 -0.302
C4 -0.361 0.482 1.616 0.278 0.065 -0.065
C5 -0.943 -0.559 1.012 -0.003 0.025 0.011
C6 -1.511 -0.577 -0.361 0.035 -0.019 -0.023
C7 -0.765 0.004 -1.533 0.000 0.023 0.004
C8 -0.909 -1.488 -1.404 -0.022 0.002 -0.002
C9 0.313 -2.278 -1.075 -0.001 -0.030 -0.021
Cl10 -0.113 -3.815 -0.247 0.004 0.010 0.000
H11 3.259 1.687 0.452 0.136 -0.121 0.002
H12 2.136 0.320 0.988 -0.215 0.112 0.017
H13 1.412 3.240 0.430 0.626 3.519 -0.948
H14 -0.809 1.990 0.166 -0.065 -0.024 0.018
H15 -0.545 2.586 1.783 -0.107 -0.044 0.017
H16 0.023 0.332 2.619 -0.002 -0.005 0.010
H17 -1.027 -1.488 1.567 -0.013 0.029 -0.002
H18 -2.590 -0.509 -0.409 -0.017 0.003 0.002
H19 -1.328 0.503 -2.307 0.004 -0.002 0.005
H20 0.213 0.420 -1.335 -0.001 0.001 0.001
H21 -1.602 -1.977 -2.073 0.007 -0.006 0.003
H22 0.867 -2.559 -1.966 -0.006 0.001 0.007
H23 0.965 -1.734 -0.399 0.012 0.009 0.012

Bond to hydrogen, length, relaxed length, force on H away from its neighbour:
C1–H11 1.079 1.079 0.088
C1–H12 1.081 1.081 -0.078
C2–H13 0.998 1.084 3.698
C3–H14 1.091 1.091 0.020
C3–H15 1.095 1.095 0.017
C4–H16 1.084 1.084 0.009
C5–H17 1.085 1.085 -0.025
C6–H18 1.082 1.082 0.017
C7–H19 1.079 1.079 -0.007
C7–H20 1.081 1.081 0.000
C8–H21 1.080 1.080 -0.004
C9–H22 1.086 1.086 -0.009
C9–H23 1.085 1.085 0.019